**Geometry (computed, gas phase, Å, at the energy minimum)**

31
C11H12ClN3O4
C -2.289 0.094 -1.918
O 2.147 0.464 3.630
H 2.386 0.698 -2.926
N -1.193 0.764 2.652
H -0.637 1.141 4.454
C -2.825 0.092 -0.501
H -1.618 -1.943 -1.826
H -0.857 -1.009 -3.103
H -1.871 1.084 -2.118
C -0.013 -0.674 -1.174
H 1.351 -0.639 -3.462
C 1.801 -0.154 -2.592
C -1.208 -0.962 -2.072
H 2.684 1.513 1.410
Cl -3.764 -1.413 -0.186
H -3.107 -0.072 -2.616
H -3.524 0.902 -0.319
N -2.096 0.653 1.705
N 2.881 0.705 0.847
O 0.817 0.349 -1.706
C -0.407 -0.173 0.198
C 2.000 -0.322 0.877
C 0.558 0.026 1.184
H 2.449 -0.867 -2.077
C -1.721 0.179 0.512
H 3.847 0.426 0.812
O 0.298 1.055 4.718
H 0.579 -1.582 -1.038
C 0.961 0.657 3.638
C 0.090 0.473 2.420
O 2.282 -1.465 0.575
SMILES: CO[C@@H]1CC[C@@H](Cl)c2nnc(C(=O)O)c(C(N)=O)c21

26
C12H11ClO2
C -0.176 -0.087 0.450
C -1.878 -1.794 0.659
C -0.965 -1.276 -1.512
C 0.921 1.262 2.365
H -0.911 -1.430 -2.578
H -2.562 -2.378 1.257
O -2.680 -2.972 -1.188
C -0.142 -0.319 -0.922
C -1.061 -0.842 1.232
H 2.308 2.847 3.161
C 1.876 2.321 2.328
H -1.670 -3.568 -2.899
C 0.684 0.909 1.069
H 2.592 3.908 -0.550
C -1.836 -2.017 -0.720
C 3.057 3.472 0.328
H 3.375 4.254 1.008
H 0.536 0.251 -1.541
O 1.432 1.687 0.237
C -2.655 -3.225 -2.579
H -1.110 -0.675 2.299
Cl 4.554 2.656 -0.258
H -2.932 -2.335 -3.147
H 0.476 0.819 3.238
C 2.152 2.541 1.017
H -3.386 -4.008 -2.753
SMILES: COc1ccc(-c2ccc(CCl)o2)cc1